## Computed conformers of N#C[C@H]1CO[C@H]2CC[C@@H]3CC[C@@H](O)[C@]3(Cl)[C@@H]12 (isolated molecules, atoms numbered as in the SMILES, hydrogens last, from a machine-learned potential, ±0.4 kJ/mol)

conformer: shape | relative energy (kJ/mol)
1: C11-C12-O13-H31 63°; O5 on C6 equatorial; C10 on C9 equatorial; C12 on C14 axial; Cl15 on C14 equatorial; C3 on C16 axial | 0.0
2: C11-C12-O13-H31 65° | 4.3
3: C11-C12-O13-H31 171°; O5 on C6 axial; C10 on C9 axial; C12 on C14 equatorial; Cl15 on C14 axial; C3 on C16 equatorial | 11.9
4: C11-C12-O13-H31 -62°; O5 on C6 equatorial; C10 on C9 equatorial; C12 on C14 axial; Cl15 on C14 equatorial; C3 on C16 axial | 14.6